# Molecules in contact (calculated, gas phase, best geometry found, against the relaxed molecules far apart, ±0.1 kcal/mol)

pair                                   interaction energy (kcal/mol)  closest contact
C1=CCC=CC1 with dimethyl sulfide, CSC  -3.8                           H···H 2.59 Å